# Computed conformers (isolated molecules, atoms numbered as in the SMILES, hydrogens last, machine-learned potential, ±0.4 kJ/mol)

## N#Cc1c[nH]c(S(=O)(=O)NCS[C@H]2C[C@H](/C=N\O)[C@H]3OCC[C@H]32)n1

conformer,shape,energy above the lowest (kJ/mol)
1,N5-C6-S7-O8 -104°; C6-S7-N10-C11 -62°; S7-N10-C11-S12 -135°; N10-C11-S12-C13 66°; C11-S12-C13-C14 74°,0.00
2,N5-C6-S7-O8 -2°; C6-S7-N10-C11 70°; S7-N10-C11-S12 -73°; N10-C11-S12-C13 -80°; C11-S12-C13-C14 63°,1.49
3,N5-C6-S7-O8 -28°; C6-S7-N10-C11 57°; S7-N10-C11-S12 -168°; N10-C11-S12-C13 73°; C11-S12-C13-C14 76°,7.60
4,N5-C6-S7-O8 -29°; C6-S7-N10-C11 62°; S7-N10-C11-S12 139°; N10-C11-S12-C13 -65°; C11-S12-C13-C14 171°,12.11
5,N5-C6-S7-O8 117°; C6-S7-N10-C11 -72°; S7-N10-C11-S12 -144°; N10-C11-S12-C13 71°; C11-S12-C13-C14 88°,12.33

## N#Cc1c[nH]c(S(=O)(=O)NCS[C@H]2C[C@H](/C=N\O)[C@H]3OCC[C@@H]32)n1

conformer,shape,energy above the lowest (kJ/mol)
1,N5-C6-S7-O8 11°; C6-S7-N10-C11 70°; S7-N10-C11-S12 155°; N10-C11-S12-C13 -69°; C11-S12-C13-C14 171°,0.00
2,N5-C6-S7-O8 25°; C6-S7-N10-C11 -60°; S7-N10-C11-S12 -148°; N10-C11-S12-C13 64°; C11-S12-C13-C14 62°,2.45
3,N5-C6-S7-O8 -118°; C6-S7-N10-C11 71°; S7-N10-C11-S12 153°; N10-C11-S12-C13 -69°; C11-S12-C13-C14 170°,4.09
4,N5-C6-S7-O8 -25°; C6-S7-N10-C11 59°; S7-N10-C11-S12 158°; N10-C11-S12-C13 -68°; C11-S12-C13-C14 172°,4.75
5,N5-C6-S7-O8 -105°; C6-S7-N10-C11 -60°; S7-N10-C11-S12 -154°; N10-C11-S12-C13 67°; C11-S12-C13-C14 -80°,7.90